Bond dissociation enthalpy by substituent, computed (isolated molecules, 298.15 K, ±2 kJ/mol)

substituent: molecule | product | bond dissociation enthalpy (kJ/mol)
methyl: CC(=O)Nc1cccc(C)c1 | CC(=O)Nc1cc[c]c(C)c1 + [H] | 474
hydroxy: CC(=O)Nc1cccc(O)c1 | CC(=O)Nc1cc[c]c(O)c1 + [H] | 480
acetyl: CC(=O)Nc1cccc(C(C)=O)c1 | CC(=O)Nc1cc[c]c(C(C)=O)c1 + [H] | 471
dimethylamino: CC(=O)Nc1cccc(N(C)C)c1 | CC(=O)Nc1cc[c]c(N(C)C)c1 + [H] | 469
isopropyl: CC(=O)Nc1cccc(C(C)C)c1 | CC(=O)Nc1cc[c]c(C(C)C)c1 + [H] | 473
mercapto: CC(=O)Nc1cccc(S)c1 | CC(=O)Nc1cc[c]c(S)c1 + [H] | 477
cyclopropyl: CC(=O)Nc1cccc(C2CC2)c1 | CC(=O)Nc1cc[c]c(C2CC2)c1 + [H] | 474
ethynyl: C#Cc1cccc(NC(C)=O)c1 | C#Cc1[c]ccc(NC(C)=O)c1 + [H] | 480
hydroxymethyl: CC(=O)Nc1cccc(CO)c1 | CC(=O)Nc1cc[c]c(CO)c1 + [H] | 475
bromo: CC(=O)Nc1cccc(Br)c1 | CC(=O)Nc1cc[c]c(Br)c1 + [H] | 480
tert-butyl: CC(=O)Nc1cccc(C(C)(C)C)c1 | CC(=O)Nc1cc[c]c(C(C)(C)C)c1 + [H] | 469
trifluoromethyl: CC(=O)Nc1cccc(C(F)(F)F)c1 | CC(=O)Nc1cc[c]c(C(F)(F)F)c1 + [H] | 481
amino: CC(=O)Nc1cccc(N)c1 | CC(=O)Nc1cc[c]c(N)c1 + [H] | 477
carbamoyl: CC(=O)Nc1cccc(C(N)=O)c1 | CC(=O)Nc1cc[c]c(C(N)=O)c1 + [H] | 467
phenyl: CC(=O)Nc1cccc(-c2ccccc2)c1 | CC(=O)Nc1cc[c]c(-c2ccccc2)c1 + [H] | 473
H: CC(=O)Nc1ccccc1 | CC(=O)Nc1cc[c]cc1 + [H] | 475
carboxy: CC(=O)Nc1cccc(C(=O)O)c1 | CC(=O)Nc1cc[c]c(C(=O)O)c1 + [H] | 480
methoxy: COc1cccc(NC(C)=O)c1 | COc1[c]ccc(NC(C)=O)c1 + [H] | 478
aminomethyl: CC(=O)Nc1cccc(CN)c1 | CC(=O)Nc1cc[c]c(CN)c1 + [H] | 474
methylsulfonyl: CC(=O)Nc1cccc(S(C)(=O)=O)c1 | CC(=O)Nc1cc[c]c(S(C)(=O)=O)c1 + [H] | 481
methoxycarbonyl: COC(=O)c1cccc(NC(C)=O)c1 | COC(=O)c1[c]ccc(NC(C)=O)c1 + [H] | 479
methylthio: CSc1cccc(NC(C)=O)c1 | CSc1[c]ccc(NC(C)=O)c1 + [H] | 477
vinyl: C=Cc1cccc(NC(C)=O)c1 | C=Cc1[c]ccc(NC(C)=O)c1 + [H] | 473
nitro: CC(=O)Nc1cccc([N+](=O)[O-])c1 | CC(=O)Nc1cc[c]c([N+](=O)[O-])c1 + [H] | 486
ethyl: CCc1cccc(NC(C)=O)c1 | CCc1[c]ccc(NC(C)=O)c1 + [H] | 474
fluoro: CC(=O)Nc1cccc(F)c1 | CC(=O)Nc1cc[c]c(F)c1 + [H] | 485
benzyl: CC(=O)Nc1cccc(Cc2ccccc2)c1 | CC(=O)Nc1cc[c]c(Cc2ccccc2)c1 + [H] | 474
chloro: CC(=O)Nc1cccc(Cl)c1 | CC(=O)Nc1cc[c]c(Cl)c1 + [H] | 482
formyl: CC(=O)Nc1cccc(C=O)c1 | CC(=O)Nc1cc[c]c(C=O)c1 + [H] | 478
acetamido: CC(=O)Nc1cccc(NC(C)=O)c1 | CC(=O)Nc1[c]ccc(NC(C)=O)c1 + [H] | 476
cyano: CC(=O)Nc1cccc(C#N)c1 | CC(=O)Nc1cc[c]c(C#N)c1 + [H] | 482
acetoxy: CC(=O)Nc1cccc(OC(C)=O)c1 | CC(=O)Nc1cc[c]c(OC(C)=O)c1 + [H] | 478